**Enthalpies of isomers, calculated (isolated molecules, 298.15 K)**

**C11H10S (±0.01 eV)**

isomer: relative enthalpy (eV)
C1=C[C@@H]2[C@H](C=C1)[C@@H]2c1cccs1: 0.051
C1=C[C@@H]2[C@H](C=C1)[C@H]2c1cccs1: 0.000

**C6H8BrN (±0.008 eV)**

Br/C=C\C=N/C1CC1: 0.174
Br/C=C/C=N\C1CC1: 0.149
Br/C=C/C=N/C1CC1: 0.003
Br/C=C\C=N\C1CC1: 0.000

**C5H10OS2 (±0.008 eV)**

S[C@@H]1CCC[C@H](S)O1: 0.040
S[C@@H]1CCC[C@@H](S)O1: 0.000

**C12H17N (±0.02 eV)**

CN(C)c1cccc(CC2CC2)c1: 0.804
C=CCc1cccc(CN(C)C)c1: 0.573
C=CCCc1cccc(N(C)C)c1: 0.528
CCCNc1cccc(C2CC2)c1: 0.414
CCc1cccc(NCC2CC2)c1: 0.413
NCCCc1cccc(C2CC2)c1: 0.387
NCc1cccc(CC2CCC2)c1: 0.319
NCCc1cccc(C2CCC2)c1: 0.279
CC(C)c1cccnc1C1CCC1: 0.242
C=CCc1cccnc1C(C)(C)C: 0.187
C=CCNc1cccc(C(C)C)c1: 0.133
C=Cc1cccc(NCC(C)C)c1: 0.000

**C11H17ClF3N5O3 (±0.014 eV)**

CC(=O)[C@@]1(C#N)C[C@@](NO)(N(C)CN)C[C@@](Cl)(OC(F)(F)F)N1: 0.135
CC(=O)[C@@]1(C#N)C[C@](NO)(N(C)CN)C[C@](Cl)(OC(F)(F)F)N1: 0.072
CC(=O)[C@@]1(C#N)C[C@@](NO)(N(C)CN)C[C@](Cl)(OC(F)(F)F)N1: 0.023
CC(=O)[C@@]1(C#N)C[C@](NO)(N(C)CN)C[C@@](Cl)(OC(F)(F)F)N1: 0.000

**C10H15NO4 (±0.011 eV)**

CC(=O)N[C@@H]1CCC(=O)[C@@H](OC(C)=O)C1: 0.076
CC(=O)N[C@@H]1CCC(=O)[C@H](OC(C)=O)C1: 0.000

**C8H11ClO2 (±0.02 eV)**

C=CO[C@@H](/C=C\CCl)[C@H]1CO1: 2.338
C=CO[C@@H](Cl)/C=C/CC(C)=O: 0.977
O=C(/C=C/CCl)OCC1CC1: 0.649
O=C(/C=C/Cl)OCC1CCC1: 0.609
C=C(C)/C=C/C(=O)OCCCl: 0.054
CC(=O)C/C=C/C(=O)CCCl: 0.000

**C11H14 (±0.009 eV)**

C=C[C@@H]1C=CCC[C@@H]1C#CC: 0.008
C=C[C@@H]1C=CCC[C@H]1C#CC: 0.000